**Calculated tautomeric equilibria (isolated molecules, 298.15 K, ±0.8 kcal/mol)**

tautomer A: tautomer B, ΔH (A to B) (kcal/mol), ΔG (A to B) (kcal/mol)
CCC(C)(CB(O)O)C1CCC(NC(=O)CSC)N1: CCC(C)(CB(O)O)C1CCC(NC(O)=CSC)N1, 26.0, 25.6
CCC(C)(CB(O)O)C1CCC(NC(=O)CSC)N1: CCC(C)(CB(O)O)C1CCC(N=C(O)CSC)N1, 16.0, 16.5